A relaxed molecule, computed positions (Å). Atoms in the order of the SMILES, hydrogens last

**FC[C@H]1CC[C@H]([SiH3])C1**

{"atoms": ["F", "C", "C", "C", "C", "C", "Si", "C", "H", "H", "H", "H", "H", "H", "H", "H", "H", "H", "H", "H", "H"],
 "positions": [[2.37, -0.77, -1.8], [1.22, -1.54, -1.76], [0.29, -1.04, -0.68], [0.89, -1.08, 0.73], [-0.03, -0.13, 1.5], [-0.21, 1.05, 0.54], [-1.77, 2.04, 0.85], [-0.16, 0.42, -0.88], [0.75, -1.48, -2.74], [1.53, -2.57, -1.57], [-0.58, -1.69, -0.7], [0.93, -2.08, 1.14], [1.9, -0.68, 0.71], [-0.98, -0.63, 1.69], [0.38, 0.18, 2.47], [0.65, 1.72, 0.65], [-1.89, 3.16, -0.11], [-2.93, 1.14, 0.67], [-1.8, 2.58, 2.22], [0.55, 0.96, -1.51], [-1.12, 0.45, -1.39]]}